Vibrations of O=Cc1cc(/C(Br)=C\c2cncc(F)n2)cnc1Cl, C12H6BrClFN3O, calculated (isolated molecules, harmonic)

Harmonic vibrations (cm^-1): 16, 21, 34, 67, 85, 106, 112, 132, 160, 200, 215, 219, 253, 283, 314, 362, 416, 448, 459, 478, 495, 522, 566, 590, 610, 627, 657, 667, 741, 753, 760, 767, 850, 878, 906, 949, 954, 975, 1004, 1023, 1026, 1058, 1097, 1175, 1178, 1196, 1211, 1259, 1267, 1297, 1316, 1390, 1406, 1426, 1443, 1472, 1490, 1588, 1594, 1615, 1633, 1672, 1746, 3020, 3183, 3184, 3190, 3201, 3208
Zero-point energy: 4.353 eV
Entropy at 298.15 K (vibrations below 60 cm^-1 counted as 60): 556.9 J/(mol K)
Rotational constants (GHz): 0.263, 0.231, 0.139